Calculated heats of reaction (isolated molecules, 298.15 K, ±0.6 kcal/mol)

reaction: type, ΔH (kcal/mol), Gibbs energy of reaction (kcal/mol)
- CC(=O)c1oc(O)cc1Cl + Cl → CC(=O)c1ccc(O)o1 + ClCl: reverse of the chlorination of the aromatic ring, 25.5, 24.6
- CC(O)c1ccc(O)o1 → CC(=O)c1ccc(O)o1 + [H][H]: reverse of the hydrogenation of the C=O bond, 10.1, 1.5
- CC + CC(C)c1nccc(F)n1 → CC(C)(C)c1nccc(F)n1 + C: reverse of the exchange of groups with methane, -4.4, -2.9
- CC(C)(CCl)c1nccc(F)n1 + Cl → CC(C)(C)c1nccc(F)n1 + ClCl: reverse of the chlorination of a saturated carbon, 29.2, 28.6
- COc1[nH]ncc1C=O + [H][H] → COc1[nH]ncc1CO: reverse of the loss of hydrogen from the alcohol, -14.4, -5.8
- OCc1cn[nH]c1OCCl + Cl → COc1[nH]ncc1CO + ClCl: reverse of the chlorination of a saturated carbon, 30.4, 29.3
- CNC(=O)c1cc(C)on1 + O → Cc1cc(C(=O)O)no1 + CN: reverse of the condensation of the acid with methylamine, 11.0, 10.7